Computed positions (Å) and forces (eV/Å, ±0.009), a distorted molecule. Atoms in the order of the SMILES, hydrogens last

CN(C)CC(=O)N(C)CO

Energy above the relaxed shape: 9.37 eV

C1: at (2.06, 1.71, 0.58); force (-0.53, -2.82, -5.95)
N2: at (0.55, 0.98, 0.30); force (4.72, 7.75, -0.05)
C3: at (-0.45, 2.09, 0.74); force (4.09, 2.69, -0.80)
C4: at (0.53, -0.03, 1.19); force (0.94, -5.57, -4.15)
C5: at (-0.64, -0.73, 0.74); force (-8.46, -7.89, 6.26)
O6: at (-1.67, -1.04, 1.72); force (4.76, 2.91, -4.35)
N7: at (-0.72, -1.70, -0.29); force (1.56, 5.51, -0.49)
C8: at (-2.09, -2.07, -0.73); force (16.28, -1.67, -14.18)
C9: at (0.26, -1.17, -1.39); force (-0.09, -9.45, -1.24)
O10: at (0.00, -0.18, -2.22); force (1.62, 4.97, 3.14)
H11: at (2.08, 2.51, -0.17); force (-0.13, 0.41, 1.00)
H12: at (2.94, 1.02, 0.12); force (-2.25, 0.92, 1.42)
H13: at (2.23, 1.90, 1.58); force (0.09, 0.72, 2.25)
H14: at (-0.24, 3.00, -0.06); force (-0.85, -2.29, 2.28)
H15: at (-1.34, 1.62, 0.56); force (-2.77, -0.49, -0.09)
H16: at (-0.34, 2.52, 1.86); force (-0.13, -1.28, -2.58)
H17: at (0.53, 0.08, 2.16); force (-0.22, 1.28, 4.96)
H18: at (1.36, -0.80, 0.94); force (-0.72, 1.30, 0.49)
H19: at (-2.42, -1.49, -1.46); force (-0.90, 2.34, -3.24)
H20: at (-2.59, -2.00, -0.11); force (-14.51, 1.68, 18.45)
H21: at (-1.95, -3.03, -1.04); force (-0.19, -2.77, -1.05)
H22: at (1.29, -1.35, -0.87); force (-1.56, 1.03, -1.29)
H23: at (0.08, -2.24, -2.13); force (1.14, 2.69, 1.72)
H24: at (0.41, 0.62, -1.50); force (-1.90, -1.96, -2.52)